## Reaction thermochemistry (computed, isolated molecules, 298.15 K, ±3 kJ/mol)

| reaction | ΔH (kJ/mol) | ΔG (kJ/mol) |
| --- | --- | --- |
| CS(=O)CC(O)CO ⇌ CS(=O)CC=CO + O | 24 | -25 |
| CS(=O)CC(O)CO ⇌ CS(=O)CC(=O)CO + [H][H] | 69 | 30 |
| NCC=CF + ClCl ⇌ NC(Cl)C=CF + Cl | -143 | -139 |
| NCC=CF + Br ⇌ NCCC(F)Br | -77 | -31 |
| NC(=O)N1CCCOC1 + ClCl ⇌ NC(=O)N1CCCOC1Cl + Cl | -144 | -142 |
| NC(=O)N1CCCOC1 + O ⇌ N + O=C(O)N1CCCOC1 | -6 | -6 |
| COCCOC(=O)O + CN ⇌ CNC(=O)OCCOC + O | -38 | -37 |
| COCCOC(=O)O + CO ⇌ COCCOC(=O)OC + O | -19 | -14 |
| Cc1cccc(F)c1F + ClCl ⇌ Fc1cccc(CCl)c1F + Cl | -107 | -104 |
| Cc1cccc(F)c1F + O[N+](=O)[O-] ⇌ Cc1ccc([N+](=O)[O-])c(F)c1F + O | -95 | -89 |
| COCC=CN[N+](=O)[O-] + O ⇌ COCCC(O)N[N+](=O)[O-] | -64 | -13 |
| COCC=CN[N+](=O)[O-] + ClCl ⇌ O=[N+]([O-])NC=CCOCCl + Cl | -129 | -124 |